**Enthalpies of homolysis, computed (gas phase, 298.15 K, from a machine-learned potential, ±1.9 kJ/mol)**

C#CC(C=O)CC(=O)O:

bond: radicals formed, enthalpy of homolysis (kJ/mol)
- C-C: C#C[CH]C=O + [CH2]C(=O)O, 289
- C-C: C#C[CH]CC(=O)O + [CH]=O, 299
- C-H: C#C[C](C=O)CC(=O)O + [H], 344
- C-H: C#CC([C]=O)CC(=O)O + [H], 384
- C-C: C#CC([CH2])C=O + O=[C]O, 396
- C-H: C#CC([CH]C(=O)O)C=O + [H], 407
- C-O: C#CC(C=O)C[C]=O + [OH], 461
- O-H: C#CC(C=O)CC([O])=O + [H], 465
- C-C: [C]#C + O=C[CH]CC(=O)O, 479
- C-H: [C]#CC(C=O)CC(=O)O + [H], 559

C#CC(C=O)CCC=C:

- C-C: C#C[CH]CCC=C + [CH]=O, 297
- C-C: C#C[CH]C=O + [CH2]CC=C, 304
- C-C: C#CC([CH2])C=O + [CH2]C=C, 320
- C-H: C#C[C](C=O)CCC=C + [H], 334
- C-H: C#CC(C=O)C[CH]C=C + [H], 360
- C-H: C#CC([C]=O)CCC=C + [H], 379
- C-H: C#CC([CH]CC=C)C=O + [H], 417
- C-C: C#CC(C=O)C[CH2] + [CH]=C, 421
- C-H: C#CC(C=O)CC[C]=C + [H], 451
- C-H: [CH]=CCCC(C#C)C=O + [H], 466
- C-C: [C]#C + C=CCC[CH]C=O, 476
- C-H: [C]#CC(C=O)CCC=C + [H], 557

C#CCC(C=O)OC:

- C-C: C#C[CH2] + CO[CH]C=O, 259
- C-O: C#CC[CH]C=O + C[O], 317
- C-C: C#CC[CH]OC + [CH]=O, 324
- C-H: C#CC[C](C=O)OC + [H], 343
- C-O: C#CCC([O])C=O + [CH3], 348
- C-H: C#CCC([C]=O)OC + [H], 372
- C-H: C#C[CH]C(C=O)OC + [H], 375
- C-H: C#CCC(C=O)O[CH2] + [H], 405
- C-C: [C]#C + [CH2]C(C=O)OC, 519
- C-H: [C]#CCC(C=O)OC + [H], 558

C=C(C)C(C=O)CCl:

- C-C: C=C(C)[CH]CCl + [CH]=O, 288
- C-C: C=C(C)[CH]C=O + [CH2]Cl, 290
- C-H: C=C(C)[C](C=O)CCl + [H], 344
- C-Cl: [CH2]C(C=O)C(=C)C + [Cl], 354
- C-H: [CH2]C(=C)C(C=O)CCl + [H], 372
- C-C: C=[C]C + O=C[CH]CCl, 376
- C-H: C=C(C)C([C]=O)CCl + [H], 378
- C-H: C=C(C)C([CH]Cl)C=O + [H], 409
- C-C: C=[C]C(C=O)CCl + [CH3], 421
- C-H: [CH]=C(C)C(C=O)CCl + [H], 470

C=CC(C)C=O:

- C-C: C=C[CH]C + [CH]=O, 283
- C-C: C=C[CH]C=O + [CH3], 291
- C-H: C=C[C](C)C=O + [H], 318
- C-C: [CH]=C + C[CH]C=O, 374
- C-H: C=CC(C)[C]=O + [H], 375
- C-H: [CH2]C(C=C)C=O + [H], 428
- C-H: C=[C]C(C)C=O + [H], 454
- C-H: [CH]=CC(C)C=O + [H], 465

C=CC(C=O)CC#N:

- C-C: C=C[CH]C=O + [CH2]C#N, 260
- C-C: C=C[CH]CC#N + [CH]=O, 287
- C-H: C=C[C](C=O)CC#N + [H], 327
- C-H: C=CC([C]=O)CC#N + [H], 381
- C-C: [CH]=C + N#CC[CH]C=O, 386
- C-H: C=CC([CH]C#N)C=O + [H], 393
- C-H: C=[C]C(C=O)CC#N + [H], 458
- C-H: [CH]=CC(C=O)CC#N + [H], 467
- C-C: [CH2]C(C=C)C=O + [C]#N, 505